# Conformers (computed, isolated molecules, atoms numbered as in the SMILES, hydrogens last, machine-learned potential, ±0.4 kJ/mol)

## CC(=O)[C@@H]1C[C@H](Cn2ncnn2)CC[C@@]1(P(C)C)S(C)(=O)=O

| conformer | shape | energy above the lowest (kJ/mol) |
| --- | --- | --- |
| 1 | C1-C2-C4-C5 -111°; C5-C6-C7-N8 179°; C6-C7-N8-N9 105°; C14-C15-P16-C17 43°; C14-C15-S19-C20 50°; C2 on C4 equatorial; C7 on C6 equatorial; P16 on C15 axial; S19 on C15 equatorial | 0.00 |
| 2 | C1-C2-C4-C5 65°; C5-C6-C7-N8 178°; C6-C7-N8-N9 104°; C14-C15-P16-C17 141°; C14-C15-S19-C20 61°; C2 on C4 equatorial; C7 on C6 equatorial; P16 on C15 axial; S19 on C15 equatorial | 9.70 |
| 3 | C1-C2-C4-C5 -91°; C5-C6-C7-N8 59°; C6-C7-N8-N9 -100°; C14-C15-P16-C17 19°; C14-C15-S19-C20 -178°; C2 on C4 equatorial; C7 on C6 equatorial; P16 on C15 axial; S19 on C15 equatorial | 10.19 |
| 4 | C1-C2-C4-C5 -144°; C5-C6-C7-N8 63°; C6-C7-N8-N9 64°; C14-C15-P16-C17 174°; C14-C15-S19-C20 -38°; C2 on C4 equatorial; C7 on C6 equatorial; P16 on C15 axial; S19 on C15 equatorial | 18.14 |
| 5 | C1-C2-C4-C5 -138°; C5-C6-C7-N8 59°; C6-C7-N8-N9 -110°; C14-C15-P16-C17 70°; C14-C15-S19-C20 -40°; C2 on C4 equatorial; C7 on C6 equatorial; P16 on C15 axial; S19 on C15 equatorial | 19.30 |

## CC(=O)[C@@H]1C[C@H](Cn2ncnn2)CC[C@]1(P(C)C)S(C)(=O)=O

| conformer | shape | energy above the lowest (kJ/mol) |
| --- | --- | --- |
| 1 | C1-C2-C4-C5 32°; C5-C6-C7-N8 177°; C6-C7-N8-N9 -68°; C14-C15-P16-C17 85°; C14-C15-S19-C20 59°; C2 on C4 equatorial; C7 on C6 equatorial; P16 on C15 equatorial; S19 on C15 axial | 0.00 |
| 2 | C1-C2-C4-C5 29°; C5-C6-C7-N8 61°; C6-C7-N8-N9 -101°; C14-C15-P16-C17 -170°; C14-C15-S19-C20 62°; C2 on C4 equatorial; C7 on C6 equatorial; P16 on C15 equatorial; S19 on C15 axial | 1.36 |
| 3 | C1-C2-C4-C5 32°; C5-C6-C7-N8 -65°; C6-C7-N8-N9 83°; C14-C15-P16-C17 -172°; C14-C15-S19-C20 58°; C2 on C4 equatorial; C7 on C6 equatorial; P16 on C15 equatorial; S19 on C15 axial | 2.78 |
| 4 | C1-C2-C4-C5 -75°; C5-C6-C7-N8 62°; C6-C7-N8-N9 69°; C14-C15-P16-C17 153°; C14-C15-S19-C20 148°; C2 on C4 equatorial; C7 on C6 equatorial; P16 on C15 equatorial; S19 on C15 axial | 5.18 |

## CC(=O)[C@H]1C[C@@H](F)C1

| conformer | shape | energy above the lowest (kJ/mol) |
| --- | --- | --- |
| 1 | C1-C2-C4-C5 78° | 0.00 |
| 2 | C1-C2-C4-C5 130° | 1.05 |

## CC(=O)[C@@H]1C[C@@H](F)C[C@@H](C(F)(F)F)[C@@H]1NO

| conformer | shape | energy above the lowest (kJ/mol) |
| --- | --- | --- |
| 1 | C1-C2-C4-C5 -87°; C8-C9-C10-F11 -164°; C9-C14-N15-O16 -171°; C14-N15-O16-H29 -129°; C2 on C4 axial; F7 on C6 equatorial; C10 on C9 equatorial; N15 on C14 equatorial | 0.00 |
| 2 | C1-C2-C4-C5 -123°; C8-C9-C10-F11 -51°; C9-C14-N15-O16 164°; C14-N15-O16-H29 136°; C2 on C4 axial; F7 on C6 equatorial; C10 on C9 equatorial; N15 on C14 equatorial | 1.72 |
| 3 | C1-C2-C4-C5 -125°; C8-C9-C10-F11 -165°; C9-C14-N15-O16 -69°; C14-N15-O16-H29 114°; C2 on C4 axial; F7 on C6 equatorial; C10 on C9 equatorial; N15 on C14 equatorial | 2.86 |
| 4 | C1-C2-C4-C5 179°; C8-C9-C10-F11 -165°; C9-C14-N15-O16 53°; C14-N15-O16-H29 124°; C2 on C4 equatorial; F7 on C6 axial; C10 on C9 axial; N15 on C14 axial | 6.41 |
| 5 | C1-C2-C4-C5 -62°; C8-C9-C10-F11 -172°; C9-C14-N15-O16 69°; C14-N15-O16-H29 -136°; hydrogen bond N15-H···O3 2.17 Å | 9.18 |

## CC(=O)[C@@H]1C[C@@H](F)C[C@@H](C(F)(F)F)[C@H]1NO

| conformer | shape | energy above the lowest (kJ/mol) |
| --- | --- | --- |
| 1 | C1-C2-C4-C5 -83°; C8-C9-C10-F11 -155°; C9-C14-N15-O16 -64°; C14-N15-O16-H29 118°; C2 on C4 equatorial; F7 on C6 axial; C10 on C9 axial; N15 on C14 equatorial; hydrogen bond N15-H···O3 2.29 Å | 0.00 |
| 2 | C1-C2-C4-C5 -124°; C8-C9-C10-F11 -155°; C9-C14-N15-O16 -60°; C14-N15-O16-H29 -120°; C2 on C4 equatorial; F7 on C6 axial; C10 on C9 axial; N15 on C14 equatorial | 2.86 |
| 3 | C1-C2-C4-C5 -57°; C8-C9-C10-F11 -65°; C9-C14-N15-O16 72°; C14-N15-O16-H29 -122°; C2 on C4 axial; F7 on C6 equatorial; C10 on C9 equatorial; N15 on C14 axial | 3.14 |
| 4 | C1-C2-C4-C5 -116°; C8-C9-C10-F11 89°; C9-C14-N15-O16 178°; C14-N15-O16-H29 112°; C2 on C4 equatorial; F7 on C6 axial; C10 on C9 axial; N15 on C14 equatorial | 9.88 |
| 5 | C1-C2-C4-C5 -152°; C8-C9-C10-F11 176°; C9-C14-N15-O16 -84°; C14-N15-O16-H29 -123°; C2 on C4 axial; F7 on C6 equatorial; C10 on C9 equatorial; N15 on C14 axial | 11.07 |

## CC(=O)[C@@H]1C[C@@H](F)C[C@H](C(F)(F)F)[C@@H]1NO

| conformer | shape | energy above the lowest (kJ/mol) |
| --- | --- | --- |
| 1 | C1-C2-C4-C5 -164°; C8-C9-C10-F11 -56°; C9-C14-N15-O16 165°; C14-N15-O16-H29 118°; C2 on C4 equatorial; F7 on C6 axial; C10 on C9 equatorial; N15 on C14 axial | 0.00 |
| 2 | C1-C2-C4-C5 -142°; C8-C9-C10-F11 -55°; C9-C14-N15-O16 96°; C14-N15-O16-H29 -115°; C2 on C4 equatorial; F7 on C6 axial; C10 on C9 equatorial; N15 on C14 axial; hydrogen bond N15-H···O3 2.20 Å | 6.20 |
| 3 | C1-C2-C4-C5 -92°; C8-C9-C10-F11 -51°; C9-C14-N15-O16 88°; C14-N15-O16-H29 -117°; C2 on C4 equatorial; F7 on C6 axial; C10 on C9 equatorial; N15 on C14 axial; hydrogen bond N15-H···O3 2.03 Å | 8.02 |
| 4 | C1-C2-C4-C5 -42°; C8-C9-C10-F11 -175°; C9-C14-N15-O16 -72°; C14-N15-O16-H29 127°; C2 on C4 equatorial; F7 on C6 axial; C10 on C9 equatorial; N15 on C14 axial; hydrogen bond N15-H···O3 2.15 Å | 9.41 |